## Conformers, computed (isolated molecules, atoms numbered as in the SMILES, hydrogens last, machine-learned potential, ±0.1 kcal/mol)

### FC(F)(F)OCC([SiH3])=S

{"conformer": "1", "shape": "F1-C2-O5-C6 177°; C2-O5-C6-C7 157°; O5-C6-C7-Si8 -23°", "delta_e_kcal_per_mol": 0.00}
{"conformer": "2", "shape": "F1-C2-O5-C6 -67°; C2-O5-C6-C7 -96°; O5-C6-C7-Si8 -23°", "delta_e_kcal_per_mol": 0.14}
{"conformer": "3", "shape": "F1-C2-O5-C6 67°; C2-O5-C6-C7 103°; O5-C6-C7-Si8 175°", "delta_e_kcal_per_mol": 1.89}

### FC(F)(F)c1ccc(CC(=S)CCl)cc1

{"conformer": "1", "shape": "F1-C2-C5-C6 -33°; C7-C8-C9-C10 -103°; C8-C9-C10-S11 -115°; C9-C10-C12-Cl13 55°", "delta_e_kcal_per_mol": 0.00}
{"conformer": "2", "shape": "F1-C2-C5-C6 -125°; C7-C8-C9-C10 -119°; C8-C9-C10-S11 -85°; C9-C10-C12-Cl13 -49°", "delta_e_kcal_per_mol": 2.14}
{"conformer": "3", "shape": "F1-C2-C5-C6 32°; C7-C8-C9-C10 -106°; C8-C9-C10-S11 -117°; C9-C10-C12-Cl13 -91°", "delta_e_kcal_per_mol": 2.99}